Geometry and vibrations, calculated (isolated molecules, Å, at the energy minimum)

C=CCO/C=C/Cl, C5H7ClO:

Harmonic vibrations (cm^-1): 53, 131, 140, 220, 236, 308, 318, 515, 573, 641, 761, 901, 946, 947, 950, 987, 1014, 1054, 1124, 1230, 1274, 1283, 1322, 1349, 1423, 1457, 1509, 1673, 1705, 2996, 3031, 3161, 3172, 3218, 3252, 3260
Zero-point energy: 2.984 eV
Entropy at 298.15 K (vibrations below 60 cm^-1 counted as 60): 368.2 J/(mol K)
Rotational constants (GHz): 12.356, 0.733, 0.695

14
C=CCO/C=C/Cl C5H7ClO
C 1.824 -0.315 -1.810
C 1.046 -1.113 -1.084
C 0.045 -0.651 -0.080
O 0.046 0.762 -0.016
C -0.816 1.316 0.863
C -1.659 0.669 1.670
Cl -2.688 1.563 2.732
H 1.772 0.758 -1.709
H 2.528 -0.727 -2.517
H 1.110 -2.189 -1.196
H 0.282 -1.063 0.907
H -0.956 -1.005 -0.352
H -0.760 2.394 0.856
H -1.772 -0.399 1.734

C=CCO/C=C\Cl, C5H7ClO:

Harmonic vibrations (cm^-1): 24, 103, 133, 173, 279, 359, 461, 558, 590, 704, 716, 793, 886, 915, 952, 999, 1016, 1040, 1093, 1180, 1251, 1316, 1329, 1368, 1413, 1454, 1500, 1696, 1707, 3014, 3095, 3153, 3164, 3167, 3252, 3254
Zero-point energy: 2.982 eV
Entropy at 298.15 K (vibrations below 60 cm^-1 counted as 60): 368.5 J/(mol K)
Rotational constants (GHz): 4.714, 1.081, 1.004

14
C=CCO/C=C\Cl C5H7ClO
C -0.606 1.505 -1.019
C -0.358 1.672 0.277
C -0.298 0.560 1.278
O -0.437 -0.725 0.693
C 0.678 -1.184 0.085
C 0.678 -2.244 -0.720
Cl -0.756 -3.108 -1.111
H -0.785 0.524 -1.435
H -0.640 2.351 -1.689
H -0.187 2.665 0.679
H -1.116 0.648 1.992
H 0.638 0.610 1.844
H 1.605 -0.661 0.290
H 1.586 -2.612 -1.162

C=CCO/C=C/OC, C6H10O2:

Harmonic vibrations (cm^-1): 55, 82, 134, 192, 244, 248, 268, 274, 373, 488, 556, 577, 704, 790, 920, 942, 946, 991, 994, 1015, 1056, 1124, 1183, 1195, 1251, 1255, 1272, 1321, 1358, 1369, 1424, 1455, 1478, 1503, 1511, 1519, 1700, 1712, 2982, 3012, 3013, 3075, 3157, 3159, 3171, 3238, 3240, 3260
Zero-point energy: 4.140 eV
Entropy at 298.15 K (vibrations below 60 cm^-1 counted as 60): 390.0 J/(mol K)
Rotational constants (GHz): 8.844, 0.777, 0.720

18
C=CCO/C=C/OC C6H10O2
C 2.293 -0.295 2.624
C 1.001 0.012 2.704
C 0.074 0.125 1.541
O 0.767 -0.148 0.346
C 0.028 -0.081 -0.800
C -1.275 0.217 -0.881
O -2.008 0.283 -2.029
C -1.305 0.011 -3.222
H 2.900 -0.360 3.514
H 2.760 -0.487 1.670
H 0.544 0.201 3.668
H -0.356 1.134 1.501
H -0.760 -0.578 1.658
H 0.636 -0.303 -1.661
H -1.886 0.441 -0.023
H -2.026 0.102 -4.027
H -0.893 -1.001 -3.211
H -0.494 0.727 -3.371

C=CCO/C=C/S, C5H8OS:

Harmonic vibrations (cm^-1): 61, 86, 142, 176, 201, 285, 306, 355, 445, 578, 654, 780, 901, 942, 953, 955, 971, 1005, 1011, 1024, 1186, 1219, 1271, 1283, 1317, 1348, 1395, 1469, 1514, 1655, 1703, 2678, 3010, 3062, 3148, 3175, 3208, 3210, 3243
Zero-point energy: 3.219 eV
Entropy at 298.15 K (vibrations below 60 cm^-1 counted as 60): 381.4 J/(mol K)
Rotational constants (GHz): 10.770, 0.706, 0.680

15
C=CCO/C=C/S C5H8OS
C 0.872 0.663 -2.837
C 1.066 0.949 -1.553
C 0.522 0.118 -0.443
O -0.238 0.970 0.410
C -0.780 0.390 1.498
C -0.696 -0.896 1.863
S -1.362 -1.384 3.420
H 0.279 -0.191 -3.137
H 1.302 1.269 -3.620
H 1.654 1.810 -1.261
H 1.329 -0.333 0.143
H -0.113 -0.682 -0.832
H -1.322 1.108 2.097
H -0.155 -1.633 1.290
H -2.357 -2.156 2.964

C=CCO/C=C\[S@@](C)=O, C6H10O2S:

Harmonic vibrations (cm^-1): 30, 41, 85, 121, 156, 225, 237, 284, 306, 345, 365, 480, 557, 580, 656, 689, 724, 798, 916, 921, 954, 956, 970, 985, 1013, 1039, 1073, 1112, 1156, 1224, 1315, 1322, 1327, 1368, 1412, 1456, 1457, 1470, 1498, 1675, 1699, 3015, 3044, 3096, 3153, 3154, 3155, 3157, 3164, 3219, 3252
Zero-point energy: 4.117 eV
Entropy at 298.15 K (vibrations below 60 cm^-1 counted as 60): 427.3 J/(mol K)
Rotational constants (GHz): 2.833, 0.732, 0.667

19
C=CCO/C=C\[S@@](C)=O C6H10O2S
C -1.013 -0.617 -2.412
C -0.995 0.713 -2.430
C -0.357 1.566 -1.379
O 0.155 0.815 -0.287
C -0.775 0.423 0.617
C -0.531 -0.582 1.458
S 0.902 -1.617 1.311
C 2.063 -0.498 2.110
O 0.689 -2.753 2.237
H -1.487 -1.173 -3.206
H -0.552 -1.178 -1.611
H -1.456 1.256 -3.246
H 0.495 2.106 -1.791
H -1.070 2.310 -1.008
H -1.695 0.997 0.640
H -1.232 -0.878 2.224
H 2.105 0.424 1.535
H 1.722 -0.320 3.127
H 3.031 -0.994 2.112

C=CCO/C=C\[SiH3], C5H10OSi:

Harmonic vibrations (cm^-1): 22, 73, 82, 101, 126, 310, 327, 378, 429, 552, 652, 682, 695, 738, 795, 933, 947, 951, 954, 965, 967, 971, 1013, 1028, 1124, 1180, 1235, 1312, 1319, 1381, 1404, 1464, 1504, 1657, 1696, 2245, 2249, 2251, 3034, 3114, 3137, 3144, 3171, 3192, 3240
Zero-point energy: 3.642 eV
Entropy at 298.15 K (vibrations below 60 cm^-1 counted as 60): 399.4 J/(mol K)
Rotational constants (GHz): 5.324, 0.901, 0.884

17
C=CCO/C=C\[SiH3] C5H10OSi
C -0.736 -0.828 -2.810
C -1.199 -0.702 -1.569
C -0.664 -1.474 -0.408
O -0.188 -0.608 0.623
C 0.999 -0.004 0.358
C 1.428 1.019 1.101
Si 0.405 1.741 2.465
H -1.153 -0.258 -3.628
H 0.071 -1.511 -3.041
H -2.000 -0.006 -1.349
H -1.446 -2.065 0.063
H 0.136 -2.147 -0.729
H 1.559 -0.430 -0.469
H 2.407 1.410 0.857
H 1.134 2.880 3.058
H -0.889 2.230 1.949
H 0.135 0.755 3.530